Computed reaction enthalpies from bond strengths (gas phase, 298.15 K, bond dissociation enthalpies in kJ/mol, ±2 kJ/mol)

COOCCCCO + chlorine (ClCl) -> OCCl + COOCCCCl: ΔH -96.4 kJ/mol
  broken: C-C in COOCCCCO 367.0, Cl-Cl in chlorine (ClCl) 242.0
  formed: C-Cl in OCCl 348.1, C-Cl in COOCCCCl 357.3

COP(=O)(CCCCC#N)OC + chlorine (ClCl) -> COP(=O)(CCl)OC + N#CCCCCl: ΔH -68.7 kJ/mol
  broken: C-C in COP(=O)(CCCCC#N)OC 382.9, Cl-Cl in chlorine (ClCl) 242.0
  formed: C-Cl in COP(=O)(CCl)OC 337.4, C-Cl in N#CCCCCl 356.2